Calculated heats of reaction (gas phase, 298.15 K, from a machine-learned potential, ±0.6 kcal/mol)

reaction                                                      type                                             ΔH (kcal/mol)
Cc1cnc(N)nc1 + ClCl -> Nc1ncc(CCl)cn1 + Cl                    chlorination of a saturated carbon               -27.2
Cc1cnc(N)nc1 + O[N+](=O)[O-] -> Cc1cnc(N)nc1[N+](=O)[O-] + O  nitration of the aromatic ring with nitric acid  -27.4